Calculated interaction energies (isolated molecules, molecules kept rigid in the shapes that they have in contact, zero with the same shapes far apart, machine-learned potential, ±0.004 eV):

**Fc1ccno1 and furan, c1ccoc1, C···O**

distance (Å): energy (eV)
2.57: -0.039
2.77: -0.124
2.97: -0.143
3.17: -0.133
3.37: -0.113
3.67: -0.084
3.97: -0.060
4.47: -0.034
4.97: -0.020
5.97: -0.008
6.97: -0.004
8.97: -0.001

**formate, O=C[O-] and dimethyl sulfoxide, CS(C)=O, O···H**

1.65: -0.609
1.85: -0.855
2.05: -0.909
2.25: -0.878
2.45: -0.812
2.75: -0.699
3.05: -0.595
3.55: -0.458
4.05: -0.363
5.05: -0.246
6.05: -0.176
8.05: -0.106

**ClC[C@@H]1CO1 and aniline, Nc1ccccc1, O···C**

2.76: -0.188
2.96: -0.271
3.16: -0.291
3.36: -0.279
3.56: -0.252
3.86: -0.204
4.16: -0.159
4.66: -0.100
5.16: -0.063
6.16: -0.024
7.16: -0.010
9.16: -0.002